## Computed geometry of O=C/C=C\O[N+](=O)[O-], C3H3NO4 (gas phase, Å, at the energy minimum)

Rotational constants (GHz): 7.239, 0.918, 0.815

11
O=C/C=C\O[N+](=O)[O-] C3H3NO4
O 1.45 -0.66 2.33
H -0.48 -0.47 -2.01
C -0.08 0.39 0.53
H 0.06 0.76 1.53
H -1.42 1.84 -0.12
O -1.77 0.97 -2.56
O 2.05 -2.23 0.95
N 1.46 -1.25 1.29
C -0.87 0.95 -0.39
C -1.04 0.43 -1.75
O 0.64 -0.74 0.21